Calculated geometry (isolated molecules, Å, at the energy minimum)

60
C19H37NO2Si
C 4.170 -0.974 0.081
C -2.130 0.061 -0.932
C -2.971 -0.203 -2.173
C 0.167 4.214 -0.371
C 0.271 2.824 1.615
H -0.389 -1.474 2.733
H 0.615 5.198 -0.494
H -0.703 0.221 1.108
H 4.496 -0.109 0.661
H 1.147 3.156 2.193
H 0.827 0.595 -1.717
H -0.377 4.902 1.657
C 1.630 0.973 0.721
H -3.369 -1.217 -2.177
H -2.812 0.168 -0.077
H 1.350 2.716 -1.465
C -0.112 -1.334 -1.676
H 0.130 -2.656 1.537
H -4.607 0.662 -3.263
C -0.473 4.021 1.025
H -2.965 -2.346 -0.540
C -0.537 -1.809 1.705
Si 2.525 -1.644 0.691
C -1.152 -1.077 -0.576
N 0.695 2.070 0.435
O -5.060 0.450 -1.249
H -0.581 4.081 -1.149
H -0.818 1.492 -0.497
C 1.217 3.106 -0.458
H 1.364 -3.812 0.136
H 3.615 -2.420 2.753
C -1.959 -2.316 -0.126
H 1.769 0.918 1.805
H -1.532 3.793 0.924
C -4.129 0.764 -2.285
C 2.303 -3.321 -0.116
C -0.287 -0.695 0.678
C 1.165 -0.399 0.197
H -2.230 -3.199 1.869
C 2.707 -1.848 2.547
H -2.335 -0.084 -3.052
H -0.346 2.204 2.265
H -3.763 1.787 -2.178
O -1.487 1.302 -1.185
H 4.140 -0.681 -0.969
H 1.981 -0.724 -1.845
H 2.358 -3.242 -1.203
H 2.815 -0.882 3.043
H 2.606 1.223 0.293
H -5.741 1.124 -1.243
H 3.117 -3.976 0.205
H 2.193 3.464 -0.096
C 1.057 -0.406 -1.354
H 4.937 -1.744 0.186
H 0.213 -2.374 -1.622
H 1.872 -2.371 3.009
C -1.962 -2.252 1.401
H -1.446 -3.226 -0.447
H -2.673 -1.497 1.743
H -0.503 -1.170 -2.680
SMILES: C[Si](C)(C)[C@@]1(CN2CCCC2)CC[C@@]2([C@@H](O)CCO)CCC[C@H]21

60
C19H37NO2Si
H -4.143 2.314 0.214
H -2.081 -0.913 -2.331
C -3.302 1.834 -0.289
H 0.322 2.593 -3.826
H -3.300 -0.453 2.070
H -0.924 -1.115 4.750
H -3.691 0.955 -0.808
C -0.376 0.856 -1.300
H -0.699 -1.906 0.183
H 1.261 -0.573 0.639
H -2.256 0.373 3.236
C 1.696 -2.031 -3.062
O 2.443 -0.229 -1.737
H 1.717 1.353 3.208
H -3.750 1.134 2.675
H 1.093 1.174 0.897
C -0.687 0.290 0.103
C -0.012 -0.319 -2.227
C 0.013 0.437 -3.560
H 1.783 1.699 -3.438
H 1.918 -0.584 5.169
H 1.464 2.072 -1.179
C 1.471 0.291 3.225
H 0.595 0.574 5.177
N 0.299 0.027 2.398
C 0.039 -1.340 4.294
O 4.062 -2.361 -2.520
H -1.357 1.132 -1.704
H -0.485 2.729 2.404
C 2.803 -2.991 -2.652
H 3.895 -1.510 -2.100
H -2.931 2.530 -1.043
C 1.062 -0.223 4.603
C -1.271 -1.115 -0.304
C 1.302 -1.075 -1.945
C -1.163 -1.257 -1.851
H -0.680 3.484 0.816
Si -1.992 1.376 0.978
H 2.326 0.231 -0.903
H 2.032 -1.463 -3.930
H -1.079 -1.575 2.418
H -1.018 0.624 -3.871
H 2.924 -3.762 -3.413
C 0.568 0.217 0.983
H 0.818 -2.608 -3.361
C 0.508 2.033 -1.701
H -1.012 -2.298 -2.140
C -1.201 2.949 1.611
C 0.720 1.778 -3.223
H 0.624 -2.060 2.326
C -0.078 -1.333 2.769
H -2.306 -1.250 0.017
H 0.010 2.985 -1.516
H 1.154 -1.678 -1.043
H 2.345 -0.268 2.850
H 0.358 -2.312 4.663
H 0.506 -0.088 -4.375
H -1.960 3.619 2.018
H 2.522 -3.494 -1.717
C -2.901 0.517 2.372
SMILES: C[Si](C)(C)[C@@]1(CN2CCCC2)CC[C@@]2([C@H](O)CCO)CCC[C@@H]21

60
C19H37NO2Si
H 2.476 2.716 0.202
C -1.386 -1.674 0.844
H 1.300 2.125 1.379
C -1.131 1.163 2.530
C 3.469 -3.597 -0.389
H 0.442 -0.606 -2.884
C -1.942 3.355 3.157
C 1.768 1.912 0.418
C -1.416 -0.062 -1.940
C 1.374 1.686 -2.598
H 3.767 -4.306 0.386
H 1.656 -2.757 -2.194
H 1.960 2.602 -2.716
H -2.729 3.515 3.892
C -0.325 -0.894 0.032
H -1.764 -3.016 -1.473
C -1.117 -3.146 0.561
H -1.148 1.874 4.591
H 1.434 -3.996 -0.033
C -0.819 -3.121 -0.933
H 0.352 4.210 -1.462
Si 0.491 1.815 -0.945
C 0.031 -1.854 -1.159
C -2.511 2.844 1.831
H -2.411 1.880 -0.490
C -0.412 -1.102 -2.428
H -0.232 0.572 2.363
H -0.835 -1.786 -3.166
C -1.945 1.161 0.188
H 5.236 -2.775 -0.635
C 1.520 -2.214 -1.244
H -2.390 -0.534 -1.756
C -0.951 2.249 3.588
H -1.168 3.438 -1.875
H -0.808 3.829 -0.185
H -2.744 0.458 0.476
C -0.834 0.446 -0.603
H -0.257 -3.494 1.133
H 3.172 -1.206 -1.105
H -1.586 0.737 -2.666
H -1.374 -1.432 1.904
H 3.510 -4.104 -1.357
C -0.380 3.475 -1.120
H 0.070 2.624 3.567
N -1.493 1.923 1.343
H 0.667 1.653 -3.430
H -2.386 -1.445 0.470
H 2.045 0.836 -2.669
H -1.425 4.301 3.013
H 2.029 -2.571 0.822
H 0.556 -0.728 0.655
O 4.360 -2.477 -0.386
O 2.248 -0.996 -1.290
H -0.336 -4.022 -1.315
H -1.946 0.480 2.824
H -1.963 -3.785 0.816
H -2.693 3.633 1.100
H -3.464 2.315 2.000
C 2.058 -3.108 -0.129
H 2.330 0.981 0.491
SMILES: C[Si](C)(C)[C@@]1(CN2CCCC2)CC[C@]2([C@@H](O)CCO)CCC[C@@H]21

40
C12H19N3O5S
H -2.665 -6.083 0.760
N -0.501 4.867 -3.898
C 1.274 2.810 -0.245
C -0.292 -0.464 2.449
O -2.122 3.502 -2.904
H -1.476 -4.466 2.240
C 0.161 3.798 -2.070
H -1.170 -0.851 0.529
N 1.202 4.479 -2.439
H 1.384 -0.934 -1.386
H 1.777 -1.289 1.023
H 2.338 3.762 1.332
S -0.125 -2.189 3.010
H -0.327 -5.328 1.200
H -1.240 -0.057 2.791
H -3.134 -4.423 0.379
H 2.118 2.739 -0.931
O 2.115 1.136 1.200
H 1.132 -3.558 1.493
H -2.648 3.827 -3.642
H -0.644 1.171 -0.294
C 0.342 -2.816 1.349
H 0.039 -2.086 -1.368
C -2.310 -5.133 0.366
C 1.459 3.958 0.723
O 0.810 5.152 -3.578
H 1.598 4.892 0.183
H 0.590 4.039 1.374
O -0.733 -3.387 0.652
N 0.044 0.780 0.324
H -1.995 -5.279 -0.666
H 1.687 -2.645 -1.094
C 0.990 -1.830 -0.906
C -0.905 4.045 -2.985
C -1.164 -4.620 1.203
O 0.068 2.982 -1.025
C 0.826 -1.593 0.585
H 0.530 0.126 2.845
C 1.179 1.483 0.498
C -0.210 -0.518 0.925
SMILES: CCO[C@@H]1SC[C@@H](NC(=O)[C@H](C)Oc2nonc2O)[C@@H]1C

34
C12H13N3O5S
C -1.143 2.991 -0.742
C 1.426 -0.331 -4.512
C 0.881 -0.756 2.189
H 2.376 -2.696 -2.439
C -0.069 -1.218 1.130
N 2.601 -0.135 3.810
O -2.076 -1.132 3.024
C 1.083 -0.957 -2.454
H 2.808 -1.909 -5.049
H -1.844 3.810 -0.894
S 2.494 -1.163 2.489
H -0.958 2.512 -1.702
C 0.526 0.150 3.151
O -0.696 0.729 3.266
H -2.421 -0.981 3.908
O -0.731 0.981 0.442
H -0.512 -2.163 1.451
H -0.031 0.088 -1.067
C 2.172 -1.440 -4.320
H -1.915 2.496 1.203
H 1.267 0.330 -5.343
C -1.692 0.095 2.486
C -1.706 2.005 0.250
C -1.207 -0.195 1.060
H -0.206 3.402 -0.372
N 1.489 0.484 4.040
H -2.050 -0.609 0.496
C 1.954 -1.862 -2.964
H -2.517 0.806 2.487
C 0.687 -1.569 -0.151
O 0.741 -0.016 -3.367
N 0.455 -0.785 -1.233
H -2.634 1.557 -0.121
O 1.448 -2.519 -0.150
SMILES: CCO[C@@H]1[C@@H](O)Oc2nnsc2[C@@H]1C(=O)Nc1ccco1

34
C12H13N3O5S
O -1.649 2.835 -2.450
N -4.087 0.392 2.034
C -0.510 1.613 0.911
C -0.462 1.852 -0.614
H 1.177 1.000 -2.568
H 1.719 -1.414 -2.813
C 2.902 -3.121 1.568
O -2.901 1.882 -0.831
O -0.439 0.641 -1.337
H 0.466 -1.833 -1.641
H 1.583 0.292 -1.000
H -0.608 -0.927 0.898
C 0.859 0.270 -1.817
H 3.868 -3.561 1.740
C 1.239 -1.676 1.351
C 0.755 -1.113 -2.405
H 0.017 -1.137 -3.204
C 1.774 -3.784 1.231
N 0.303 -0.662 1.238
H 0.414 2.461 -0.852
C -1.899 1.176 1.251
H -1.510 1.971 -2.856
H -0.267 2.552 1.413
O 1.726 1.076 1.567
N -4.158 0.892 0.850
H 3.186 -0.891 1.894
S -2.523 0.455 2.654
C 0.616 0.661 1.294
C -2.957 1.338 0.393
C 2.561 -1.727 1.649
C -1.696 2.616 -1.096
H -1.767 3.587 -0.602
H 1.535 -4.815 1.058
O 0.732 -2.903 1.092
SMILES: CCO[C@@H]1[C@H](C(=O)Nc2ccco2)c2snnc2O[C@@H]1O